Bond dissociation enthalpy by substituent (calculated, gas phase, 298.15 K, from a machine-learned potential, ±0.5 kcal/mol)

| substituent | molecule | product | bond dissociation enthalpy (kcal/mol) |
| --- | --- | --- | --- |
| cyano | CC(C)(C#N)CC1CC1 | C[C](C)C#N + [CH2]C1CC1 | 76.9 |
| methylthio | CSC(C)(C)CC1CC1 | CS[C](C)C + [CH2]C1CC1 | 79.3 |
| hydroxy | CC(C)(O)CC1CC1 | C[C](C)O + [CH2]C1CC1 | 83.0 |
| benzyl | CC(C)(Cc1ccccc1)CC1CC1 | C[C](C)Cc1ccccc1 + [CH2]C1CC1 | 83.2 |
| chloro | CC(C)(Cl)CC1CC1 | C[C](C)Cl + [CH2]C1CC1 | 84.3 |

| substituent | molecule | product | bond dissociation enthalpy (kcal/mol) |
| --- | --- | --- | --- |
| mercapto | CC(C)(S)CC(F)(F)F | CC(C)(S)[CH]C(F)(F)F + [H] | 99.1 |
| bromo | CC(C)(Br)CC(F)(F)F | CC(C)(Br)[CH]C(F)(F)F + [H] | 99.7 |
| formyl | CC(C)(C=O)CC(F)(F)F | CC(C)([CH]C(F)(F)F)C=O + [H] | 101.7 |
| acetoxy | CC(=O)OC(C)(C)CC(F)(F)F | CC(=O)OC(C)(C)[CH]C(F)(F)F + [H] | 101.9 |
| amino | CC(C)(N)CC(F)(F)F | CC(C)(N)[CH]C(F)(F)F + [H] | 102.1 |

| substituent | molecule | product | bond dissociation enthalpy (kcal/mol) |
| --- | --- | --- | --- |
| methyl | CC(NC(=O)c1ccccc1)C(N)=O | CC(NC(=O)c1[c]cccc1)C(N)=O + [H] | 110.8 |
| tert-butyl | CC(C)(C)C(NC(=O)c1ccccc1)C(N)=O | CC(C)(C)C(NC(=O)c1[c]cccc1)C(N)=O + [H] | 110.9 |
| hydroxymethyl | NC(=O)C(CO)NC(=O)c1ccccc1 | NC(=O)C(CO)NC(=O)c1[c]cccc1 + [H] | 111.3 |
| acetoxy | CC(=O)OC(NC(=O)c1ccccc1)C(N)=O | CC(=O)OC(NC(=O)c1[c]cccc1)C(N)=O + [H] | 111.3 |
| methylsulfonyl | CS(=O)(=O)C(NC(=O)c1ccccc1)C(N)=O | CS(=O)(=O)C(NC(=O)c1[c]cccc1)C(N)=O + [H] | 111.7 |